## Calculated electron affinities of radicals (gas phase, 298.15 K, ±0.5 kcal/mol)

radical: anion, electron affinity (kcal/mol)
CCc1nccc([O])n1: CCc1nccc([O-])n1, 78.0